**Computed bond dissociation enthalpy by substituent (isolated molecules, 298.15 K, ±2 kJ/mol)**

substituent	molecule	product	bond dissociation enthalpy (kJ/mol)
isopropenyl	C=C(C)BCS(C)(=O)=O	C=C(C)B[CH]S(C)(=O)=O + [H]	395
4-cyanophenyl	CS(=O)(=O)CBc1ccc(C#N)cc1	CS(=O)(=O)[CH]Bc1ccc(C#N)cc1 + [H]	396
H	BCS(C)(=O)=O	B[CH]S(C)(=O)=O + [H]	397
methoxycarbonyl	COC(=O)BCS(C)(=O)=O	COC(=O)B[CH]S(C)(=O)=O + [H]	398
oxiranyl	CS(=O)(=O)CBC1CO1	CS(=O)(=O)[CH]BC1CO1 + [H]	403
cyclopropyl	CS(=O)(=O)CBC1CC1	CS(=O)(=O)[CH]BC1CC1 + [H]	404
amino	CS(=O)(=O)CBN	CS(=O)(=O)[CH]BN + [H]	407
methoxy	COBCS(C)(=O)=O	COB[CH]S(C)(=O)=O + [H]	408

substituent	molecule	product	bond dissociation enthalpy (kJ/mol)
ethynyl	C#CC(c1ccccc1)c1ccco1	C#CC(c1cc[c]cc1)c1ccco1 + [H]	469
cyclopropyl	c1ccc(C(c2ccco2)C2CC2)cc1	[c]1ccc(C(c2ccco2)C2CC2)cc1 + [H]	472
isopropyl	CC(C)C(c1ccccc1)c1ccco1	CC(C)C(c1cc[c]cc1)c1ccco1 + [H]	472
allyl	C=CCC(c1ccccc1)c1ccco1	C=CCC(c1cc[c]cc1)c1ccco1 + [H]	472
H	2-benzylfuran (c1ccc(Cc2ccco2)cc1)	[c]1ccc(Cc2ccco2)cc1 + [H]	472
carboxymethyl	O=C(O)CC(c1ccccc1)c1ccco1	O=C(O)CC(c1cc[c]cc1)c1ccco1 + [H]	472
difluoromethyl	FC(F)C(c1ccccc1)c1ccco1	FC(F)C(c1cc[c]cc1)c1ccco1 + [H]	473

substituent	molecule	product	bond dissociation enthalpy (kJ/mol)
methylsulfinyl	CS(=O)CCS(C)(=O)=O	CS(=O)C[CH]S(C)(=O)=O + [H]	412
mercapto	CS(=O)(=O)CCS	CS(=O)(=O)[CH]CS + [H]	413
dimethylphosphoryl	CP(C)(=O)CCS(C)(=O)=O	CP(C)(=O)C[CH]S(C)(=O)=O + [H]	413
benzyl	CS(=O)(=O)CCCc1ccccc1	CS(=O)(=O)[CH]CCc1ccccc1 + [H]	416
hydroperoxy	CS(=O)(=O)CCOO	CS(=O)(=O)[CH]COO + [H]	417
methyl	CCCS(C)(=O)=O	CC[CH]S(C)(=O)=O + [H]	421
chloromethyl	CS(=O)(=O)CCCCl	CS(=O)(=O)[CH]CCCl + [H]	423
acetoxy	CC(=O)OCCS(C)(=O)=O	CC(=O)OC[CH]S(C)(=O)=O + [H]	423